Distorted molecules: calculated positions (Å), relaxed positions (Å), forces (eV/Å, ±0.009) and work on the way back, half of force times distance (eV); atoms in the order of the SMILES, hydrogens last

# C=CO[C@@H](/C=C\c1ccncc1)[N+](=O)[O-]

| atom | x (Å) | y (Å) | z (Å) | x0 (Å) | y0 (Å) | z0 (Å) | Fx (eV/Å) | Fy (eV/Å) | Fz (eV/Å) | work (eV) |
| --- | --- | --- | --- | --- | --- | --- | --- | --- | --- | --- |
| C1 | 1.25 | 2.75 | 1.82 | 1.25 | 2.75 | 1.82 | -0.01 | 0.01 | 0.03 | 0.00 |
| C2 | 1.37 | 3.03 | 0.52 | 1.37 | 3.03 | 0.52 | 0.01 | 0.02 | -0.02 | 0.00 |
| O3 | 1.39 | 2.15 | -0.53 | 1.39 | 2.15 | -0.53 | 0.00 | 0.01 | -0.02 | 0.00 |
| C4 | 1.21 | 0.82 | -0.22 | 1.21 | 0.82 | -0.22 | -0.02 | -0.03 | 0.05 | 0.00 |
| C5 | 1.06 | 0.06 | -1.49 | 1.06 | 0.06 | -1.49 | -0.03 | 0.01 | 0.01 | 0.00 |
| C6 | 0.10 | -0.83 | -1.76 | 0.10 | -0.83 | -1.76 | 0.18 | -0.04 | 0.34 | 0.00 |
| C7 | -0.99 | -1.29 | -0.88 | -0.99 | -1.29 | -0.88 | -1.99 | 0.85 | -4.68 | 0.00 |
| C8 | -2.27 | -1.45 | -1.41 | -2.27 | -1.45 | -1.41 | -0.38 | 0.17 | -0.96 | 0.00 |
| C9 | -3.30 | -1.87 | -0.58 | -3.30 | -1.87 | -0.58 | -0.10 | -0.03 | 0.08 | 0.00 |
| N10 | -3.14 | -2.17 | 0.71 | -3.14 | -2.17 | 0.71 | -1.15 | -0.33 | 0.24 | 0.00 |
| C11 | -1.90 | -2.04 | 1.21 | -1.90 | -2.04 | 1.21 | -4.39 | -1.22 | 1.27 | 0.00 |
| C12 | -1.00 | -1.63 | 0.37 | -0.81 | -1.62 | 0.47 | 10.95 | 0.70 | 5.40 | 1.31 |
| N13 | 2.46 | 0.29 | 0.50 | 2.46 | 0.29 | 0.50 | -0.01 | -0.07 | 0.04 | 0.00 |
| O14 | 2.28 | -0.58 | 1.34 | 2.28 | -0.58 | 1.34 | 0.02 | 0.05 | -0.02 | 0.00 |
| O15 | 3.54 | 0.73 | 0.15 | 3.54 | 0.73 | 0.15 | 0.01 | 0.02 | -0.02 | 0.00 |
| H16 | 1.18 | 1.75 | 2.21 | 1.18 | 1.75 | 2.21 | 0.00 | -0.01 | 0.00 | 0.00 |
| H17 | 1.24 | 3.56 | 2.52 | 1.24 | 3.56 | 2.52 | 0.00 | 0.00 | -0.01 | 0.00 |
| H18 | 1.46 | 4.04 | 0.15 | 1.46 | 4.04 | 0.15 | 0.00 | -0.01 | 0.00 | 0.00 |
| H19 | 0.40 | 0.66 | 0.50 | 0.40 | 0.66 | 0.50 | 0.01 | -0.02 | -0.01 | 0.00 |
| H20 | 1.78 | 0.33 | -2.25 | 1.78 | 0.33 | -2.25 | -0.01 | 0.00 | -0.01 | 0.00 |
| H21 | 0.07 | -1.23 | -2.77 | 0.07 | -1.23 | -2.77 | -0.05 | -0.03 | 0.04 | 0.00 |
| H22 | -2.47 | -1.22 | -2.45 | -2.47 | -1.22 | -2.45 | -0.14 | -0.02 | -0.06 | 0.00 |
| H23 | -4.30 | -1.98 | -0.97 | -4.30 | -1.98 | -0.97 | 0.02 | 0.00 | -0.01 | 0.00 |
| H24 | -1.78 | -2.31 | 2.25 | -1.78 | -2.31 | 2.25 | 0.32 | 0.11 | -0.18 | 0.00 |
| H25 | 0.17 | -1.57 | 0.93 | 0.17 | -1.57 | 0.93 | -3.25 | -0.13 | -1.51 | 0.00 |

Sum of the work: 1.31 eV. Energy above the relaxed shape: 1.44 eV

# C[S@@](=O)[C@H]1O[C@@H]1Cc1ccccc1

| atom | x (Å) | y (Å) | z (Å) | x0 (Å) | y0 (Å) | z0 (Å) | Fx (eV/Å) | Fy (eV/Å) | Fz (eV/Å) | work (eV) |
| --- | --- | --- | --- | --- | --- | --- | --- | --- | --- | --- |
| C1 | 3.49 | -0.21 | 1.47 | 3.51 | -0.22 | 1.44 | 1.39 | -0.19 | -0.73 | 0.03 |
| S2 | 3.33 | 0.24 | -0.26 | 3.29 | 0.20 | -0.29 | -0.91 | -1.71 | -0.83 | 0.06 |
| O3 | 3.51 | -1.05 | -1.06 | 3.52 | -1.04 | -1.08 | 0.07 | 1.41 | 0.77 | 0.00 |
| C4 | 1.52 | 0.40 | -0.15 | 1.51 | 0.38 | -0.17 | -0.43 | 0.32 | -0.36 | 0.00 |
| O5 | 1.07 | 1.56 | 0.52 | 1.09 | 1.54 | 0.54 | 0.04 | 0.14 | 0.90 | 0.01 |
| C6 | 0.83 | 1.51 | -0.86 | 0.87 | 1.48 | -0.88 | 1.95 | -0.79 | -0.83 | 0.06 |
| C7 | -0.56 | 1.43 | -1.34 | -0.57 | 1.43 | -1.35 | -0.66 | 0.25 | -1.84 | 0.01 |
| C8 | -1.39 | 0.41 | -0.66 | -1.40 | 0.40 | -0.65 | -0.85 | -1.84 | 0.11 | 0.01 |
| C9 | -1.94 | 0.62 | 0.58 | -1.93 | 0.66 | 0.62 | 0.13 | 1.75 | 1.74 | 0.07 |
| C10 | -2.65 | -0.36 | 1.30 | -2.67 | -0.31 | 1.29 | -0.12 | 1.80 | 0.48 | 0.04 |
| C11 | -2.90 | -1.57 | 0.72 | -2.88 | -1.56 | 0.70 | 0.13 | -1.01 | -0.68 | 0.00 |
| C12 | -2.37 | -1.83 | -0.57 | -2.35 | -1.83 | -0.55 | 0.21 | 1.26 | 1.21 | 0.01 |
| C13 | -1.62 | -0.86 | -1.22 | -1.62 | -0.85 | -1.22 | -0.14 | 0.44 | 0.30 | 0.00 |
| H14 | 4.57 | -0.34 | 1.60 | 4.58 | -0.38 | 1.60 | -0.45 | -0.16 | 0.16 | 0.00 |
| H15 | 2.95 | -1.12 | 1.65 | 2.96 | -1.13 | 1.65 | -0.17 | -0.37 | 0.04 | 0.00 |
| H16 | 3.15 | 0.60 | 2.06 | 3.16 | 0.61 | 2.04 | -0.42 | 0.80 | 0.65 | 0.00 |
| H17 | 0.99 | -0.55 | 0.06 | 0.98 | -0.55 | 0.03 | 0.34 | 0.45 | -0.05 | 0.00 |
| H18 | 1.51 | 2.12 | -1.46 | 1.51 | 2.16 | -1.43 | -0.38 | 0.06 | 0.32 | 0.01 |
| H19 | -1.02 | 2.41 | -1.21 | -1.00 | 2.42 | -1.22 | -0.09 | 0.25 | -0.01 | 0.00 |
| H20 | -0.56 | 1.25 | -2.47 | -0.55 | 1.23 | -2.42 | 0.17 | 0.18 | 1.42 | 0.03 |
| H21 | -1.76 | 1.63 | 1.06 | -1.76 | 1.62 | 1.08 | -0.29 | -1.31 | -0.54 | 0.00 |
| H22 | -3.07 | -0.07 | 2.28 | -3.08 | -0.10 | 2.26 | 0.37 | -0.43 | -0.72 | 0.01 |
| H23 | -3.46 | -2.32 | 1.26 | -3.45 | -2.31 | 1.23 | 0.08 | 0.02 | -0.21 | 0.00 |
| H24 | -2.49 | -2.79 | -0.99 | -2.51 | -2.79 | -1.01 | -0.25 | -1.05 | -0.63 | 0.01 |
| H25 | -1.22 | -1.07 | -2.18 | -1.20 | -1.07 | -2.20 | 0.29 | -0.28 | -0.65 | 0.01 |

Sum of the work: 0.39 eV. Energy above the relaxed shape: 0.40 eV

# S\C=C/C=C/C=C\S

| atom | x (Å) | y (Å) | z (Å) | x0 (Å) | y0 (Å) | z0 (Å) | Fx (eV/Å) | Fy (eV/Å) | Fz (eV/Å) | work (eV) |
| --- | --- | --- | --- | --- | --- | --- | --- | --- | --- | --- |
| S1 | 2.06 | -3.03 | -0.64 | 2.06 | -3.03 | -0.64 | 0.00 | 0.00 | 0.01 | 0.00 |
| C2 | 0.71 | -2.83 | 0.46 | 0.71 | -2.83 | 0.46 | -0.01 | 0.09 | -0.03 | 0.00 |
| C3 | 0.05 | -1.67 | 0.61 | 0.05 | -1.67 | 0.61 | -0.13 | 0.05 | 0.09 | 0.00 |
| C4 | 0.36 | -0.44 | -0.09 | 0.36 | -0.44 | -0.09 | 1.96 | -1.75 | -0.88 | 0.00 |
| C5 | -0.27 | 0.70 | -0.01 | -0.36 | 0.70 | 0.06 | -5.01 | 0.68 | 3.61 | 0.35 |
| C6 | -0.04 | 1.92 | -0.62 | -0.04 | 1.92 | -0.62 | 1.15 | 1.04 | -1.22 | 0.00 |
| C7 | -0.71 | 3.09 | -0.57 | -0.71 | 3.09 | -0.57 | -0.16 | -0.13 | 0.15 | 0.00 |
| S8 | -2.16 | 3.50 | 0.31 | -2.16 | 3.50 | 0.31 | 0.02 | -0.01 | -0.01 | 0.00 |
| H9 | 2.35 | -4.28 | -0.28 | 2.35 | -4.28 | -0.28 | 0.00 | -0.01 | 0.00 | 0.00 |
| H10 | 0.42 | -3.70 | 1.02 | 0.42 | -3.70 | 1.02 | 0.00 | 0.01 | 0.00 | 0.00 |
| H11 | -0.79 | -1.65 | 1.30 | -0.79 | -1.65 | 1.30 | 0.00 | 0.02 | -0.01 | 0.00 |
| H12 | 1.21 | -0.44 | -0.75 | 1.21 | -0.44 | -0.75 | 0.21 | -0.32 | -0.05 | 0.00 |
| H13 | -1.21 | 0.68 | 0.73 | -1.21 | 0.68 | 0.73 | 1.86 | 0.07 | -1.47 | 0.00 |
| H14 | 0.85 | 1.91 | -1.25 | 0.85 | 1.91 | -1.25 | 0.08 | 0.30 | -0.17 | 0.00 |
| H15 | -0.34 | 3.94 | -1.13 | -0.34 | 3.94 | -1.13 | 0.03 | -0.02 | -0.01 | 0.00 |
| H16 | -2.41 | 2.31 | 0.85 | -2.41 | 2.31 | 0.85 | 0.02 | -0.02 | 0.00 | 0.00 |

Sum of the work: 0.35 eV. Energy above the relaxed shape: 0.35 eV